# Conformers, calculated (isolated molecules, atoms numbered as in the SMILES, hydrogens last, from a machine-learned potential, ±0.1 kcal/mol)

## C#Cc1cnc(NC(=O)Nc2nn[nH]c2OC)c(OC)c1N

conformer,shape,energy above the lowest (kcal/mol)
1,N5-C6-N7-C8 11°; C6-N7-C8-O9 173°; N7-C8-N10-C11 166°; C8-N10-C11-N12 -108°; N14-C15-O16-C17 -172°; hydrogen bond N10-H···N5 1.90 Å,0.00
2,N5-C6-N7-C8 5°; C6-N7-C8-O9 172°; N7-C8-N10-C11 167°; C8-N10-C11-N12 -111°; N14-C15-O16-C17 -167°; hydrogen bond N10-H···N5 1.90 Å,0.20
3,N5-C6-N7-C8 -3°; C6-N7-C8-O9 177°; N7-C8-N10-C11 176°; C8-N10-C11-N12 -133°; N14-C15-O16-C17 81°; hydrogen bond N10-H···N5 1.90 Å,0.87

## C#Cc1cnc(NC)cn1

conformer,shape,energy above the lowest (kcal/mol)
1,N5-C6-N7-C8 -10°,0.00
2,N5-C6-N7-C8 169°,0.23